Heats of reaction (calculated, isolated molecules, 298.15 K, from a machine-learned potential, ±3 kJ/mol):

reaction                                                                                                       type                                             ΔH (kJ/mol)
CC(=O)Oc1ccc2ccc(CN)cc2n1 + nitric acid (O[N+](=O)[O-]) ⇌ CC(=O)Oc1cc([N+](=O)[O-])c2ccc(CN)cc2n1 + water (O)  nitration of the aromatic ring with nitric acid  -103.2
CC(=O)Oc1ccc2ccc(CN)cc2n1 + chlorine (ClCl) ⇌ NCc1ccc2ccc(OC(=O)CCl)nc2c1 + hydrogen chloride (Cl)             chlorination of a saturated carbon               -95.3
CC(=O)Oc1ccc2ccc(CN)cc2n1 + chlorine (ClCl) ⇌ CC(=O)Oc1ccc2ccc(CN)c(Cl)c2n1 + hydrogen chloride (Cl)           chlorination of the aromatic ring                -115.4
CC(=O)Oc1ccc2ccc(CN)cc2n1 + methane (C) ⇌ ethane (CC) + NCc1ccc2ccc(OC=O)nc2c1                                 exchange of groups with methane                  38.2
C=CCCC[N+](C)(C)[O-] + bromine (BrBr) ⇌ C[N+](C)([O-])CCCC(Br)CBr                                              addition of bromine to the C=C bond              -129.6
C=CCCC[N+](C)(C)[O-] + chlorine (ClCl) ⇌ C=CCCC(Cl)[N+](C)(C)[O-] + hydrogen chloride (Cl)                     chlorination of a saturated carbon               -131.8
C=CCCC[N+](C)(C)[O-] + methane (C) ⇌ propene (C=CC) + CCC[N+](C)(C)[O-]                                        exchange of groups with methane                  10.5
C=CCCC[N+](C)(C)[O-] + chlorine (ClCl) ⇌ C=CCC(Cl)C[N+](C)(C)[O-] + hydrogen chloride (Cl)                     chlorination of a saturated carbon               -128.9